**Vibrations (calculated, gas phase, harmonic)**

C=C[C@@H]1C[C@@H](C(F)F)C[C@H]2C[C@H](C)[C@H]3CCC[C@@]213, C16H24F2

Vibrational wavenumbers, cm⁻¹: 48, 59, 78, 85, 96, 155, 180, 191, 208, 228, 238, 263, 269, 301, 311, 345, 364, 372, 422, 447, 462, 494, 528, 550, 568, 573, 604, 638, 676, 719, 758, 772, 846, 849, 875, 896, 902, 922, 927, 932, 946, 961, 994, 1000, 1003, 1020, 1030, 1043, 1062, 1084, 1097, 1103, 1112, 1122, 1136, 1146, 1147, 1166, 1170, 1197, 1211, 1219, 1225, 1255, 1261, 1280, 1286, 1288, 1296, 1318, 1320, 1323, 1324, 1327, 1328, 1353, 1359, 1370, 1376, 1383, 1387, 1401, 1410, 1413, 1435, 1458, 1464, 1487, 1492, 1500, 1502, 1503, 1504, 1507, 1520, 1686, 2939, 3017, 3024, 3026, 3032, 3034, 3040, 3046, 3050, 3054, 3061, 3071, 3082, 3084, 3091, 3096, 3100, 3104, 3105, 3116, 3124, 3136, 3147, 3231
Zero-point energy: 234.8 kcal/mol
Entropy at 298.15 K (vibrations below 60 cm^-1 counted as 60): 537.7 J/(mol K)
Rotational constants (GHz): 0.605, 0.335, 0.285

C=C[C@@H](O/C=C/c1ccco1)c1ccc(Cl)cc1, C15H13ClO2

Vibrational wavenumbers, cm⁻¹: 22, 26, 38, 60, 83, 94, 122, 150, 168, 200, 226, 262, 292, 340, 362, 378, 413, 430, 464, 515, 566, 590, 603, 630, 640, 681, 723, 737, 743, 793, 818, 829, 835, 843, 868, 872, 899, 949, 951, 957, 961, 972, 985, 1004, 1017, 1030, 1035, 1102, 1117, 1119, 1136, 1184, 1192, 1198, 1222, 1255, 1287, 1296, 1314, 1315, 1322, 1344, 1361, 1374, 1426, 1438, 1448, 1529, 1540, 1611, 1625, 1646, 1693, 1710, 2999, 3160, 3168, 3173, 3194, 3212, 3214, 3217, 3220, 3257, 3259, 3269, 3295
Zero-point energy: 151.0 kcal/mol
Entropy at 298.15 K (vibrations below 60 cm^-1 counted as 60): 545.8 J/(mol K)
Rotational constants (GHz): 0.447, 0.216, 0.159

C=C[C@@H](O/C=C\c1ccco1)c1ccc(Cl)cc1, C15H13ClO2

Vibrational wavenumbers, cm⁻¹: 13, 35, 41, 57, 67, 95, 107, 161, 165, 212, 219, 281, 307, 328, 353, 410, 418, 463, 494, 516, 563, 605, 609, 639, 644, 687, 716, 744, 744, 764, 810, 827, 829, 846, 863, 882, 901, 919, 951, 961, 964, 988, 994, 1020, 1030, 1034, 1044, 1097, 1111, 1119, 1121, 1128, 1171, 1196, 1228, 1231, 1259, 1277, 1304, 1316, 1327, 1341, 1374, 1406, 1436, 1448, 1455, 1531, 1537, 1616, 1623, 1648, 1694, 1706, 2984, 3152, 3164, 3168, 3175, 3191, 3213, 3214, 3219, 3246, 3260, 3282, 3291
Zero-point energy: 150.9 kcal/mol
Entropy at 298.15 K (vibrations below 60 cm^-1 counted as 60): 545.2 J/(mol K)
Rotational constants (GHz): 0.552, 0.203, 0.169

O=[N+]([O-])[C@@H]1CCC[C@H]2CCCCCS[C@H]21, C11H19NO2S

Vibrational wavenumbers, cm⁻¹: 22, 72, 84, 109, 149, 163, 191, 221, 241, 259, 301, 322, 348, 368, 402, 453, 456, 468, 515, 545, 579, 638, 670, 734, 742, 786, 795, 838, 845, 871, 885, 906, 924, 936, 957, 983, 1005, 1038, 1065, 1072, 1084, 1104, 1112, 1130, 1142, 1168, 1187, 1219, 1229, 1247, 1258, 1282, 1286, 1302, 1312, 1330, 1332, 1338, 1358, 1376, 1384, 1389, 1391, 1393, 1396, 1397, 1401, 1407, 1476, 1480, 1482, 1490, 1494, 1498, 1508, 1511, 1599, 2985, 3015, 3016, 3026, 3029, 3031, 3045, 3047, 3049, 3065, 3069, 3071, 3074, 3079, 3086, 3095, 3098, 3122, 3148
Zero-point energy: 186.7 kcal/mol
Entropy at 298.15 K (vibrations below 60 cm^-1 counted as 60): 489.6 J/(mol K)
Rotational constants (GHz): 0.819, 0.414, 0.392

CCC/C(O)=C/O, C5H10O2

Vibrational wavenumbers, cm⁻¹: 62, 89, 169, 195, 244, 275, 288, 390, 438, 521, 591, 661, 738, 795, 873, 894, 917, 1054, 1085, 1106, 1134, 1196, 1235, 1251, 1299, 1356, 1371, 1392, 1415, 1431, 1480, 1498, 1506, 1510, 1767, 3034, 3035, 3050, 3080, 3092, 3112, 3119, 3219, 3776, 3862
Zero-point energy: 92.4 kcal/mol
Entropy at 298.15 K (vibrations below 60 cm^-1 counted as 60): 376.1 J/(mol K)
Rotational constants (GHz): 4.686, 1.505, 1.410

CCC/C(O)=C\O, C5H10O2

Vibrational wavenumbers, cm⁻¹: 38, 106, 179, 202, 255, 276, 283, 356, 382, 438, 573, 597, 751, 819, 845, 881, 914, 1053, 1088, 1111, 1133, 1208, 1233, 1267, 1297, 1341, 1368, 1379, 1416, 1448, 1494, 1499, 1510, 1515, 1754, 3028, 3030, 3048, 3080, 3086, 3108, 3120, 3197, 3833, 3842
Zero-point energy: 92.0 kcal/mol
Entropy at 298.15 K (vibrations below 60 cm^-1 counted as 60): 377.1 J/(mol K)
Rotational constants (GHz): 3.015, 2.136, 1.488